## Computed binding of pairs of molecules (isolated molecules, best geometry found, against the relaxed molecules far apart, from a machine-learned potential, ±0.1 kcal/mol)

pair	interaction energy (kcal/mol)	closest contact
C/N=C/C[SiH3] with chloromethane, CCl	-4.1	N···H 2.45 Å
C[S@@](=O)/C=C/Cl with dimethyl sulfide, CSC	-5.1	S···H 3.03 Å
C=C/C(C)=N/O with uracil, O=c1cc[nH]c(=O)[nH]1	-15.5	H···O 1.76 Å